Calculated conformers (gas phase, atoms numbered as in the SMILES, hydrogens last, ±0.004 eV)

COC(=O)c1nnncc1CS[C@H]1NCNC[C@@]1(O)CCO

conformer	shape	energy above the lowest (eV)
1	C1-O2-C3-O4 -1°; O2-C3-C5-N6 -40°; C9-C10-C11-S12 128°; C10-C11-S12-C13 -106°; C11-S12-C13-N14 -44°; S12 on C13 equatorial; O19 on C18 equatorial; C20 on C18 axial; hydrogen bond O22-H···N14 1.83 Å	0.000
2	C1-O2-C3-O4 -3°; O2-C3-C5-N6 51°; C9-C10-C11-S12 -112°; C10-C11-S12-C13 -149°; C11-S12-C13-N14 91°; S12 on C13 equatorial; O19 on C18 equatorial; C20 on C18 axial; hydrogen bond N14-H···O4 2.07 Å; hydrogen bond O22-H···N16 1.99 Å	0.161
3	C1-O2-C3-O4 -2°; O2-C3-C5-N6 -125°; C9-C10-C11-S12 61°; C10-C11-S12-C13 63°; C11-S12-C13-N14 90°; S12 on C13 equatorial; O19 on C18 equatorial; C20 on C18 axial; hydrogen bond N16-H···O22 2.05 Å	0.230
4	C1-O2-C3-O4 0°; O2-C3-C5-N6 124°; C9-C10-C11-S12 50°; C10-C11-S12-C13 68°; C11-S12-C13-N14 -50°; S12 on C13 equatorial; O19 on C18 equatorial; C20 on C18 axial; hydrogen bond O19-H···O22 2.23 Å	0.245

C1C[C@H]2C[C@H]3C[C@H](NCc4nnns4)CC[C@H]3N[C@H]2C1

conformer	shape	energy above the lowest (eV)
1	C6-C7-N8-C9 178°; C7-N8-C9-C10 -164°; N8-C9-C10-N11 -159°	0.000
2	C6-C7-N8-C9 68°; C7-N8-C9-C10 -99°; N8-C9-C10-N11 159°; C2 on C3 equatorial; C6 on C5 equatorial; C16 on C17 axial; C20 on C19 axial; C4 on C5 axial; N8 on C7 equatorial; N18 on C17 equatorial	0.003
3	C6-C7-N8-C9 174°; C7-N8-C9-C10 174°; N8-C9-C10-N11 157°	0.047
4	C6-C7-N8-C9 75°; C7-N8-C9-C10 175°; N8-C9-C10-N11 -82°	0.064
5	C6-C7-N8-C9 177°; C7-N8-C9-C10 82°; N8-C9-C10-N11 32°; C2 on C3 equatorial; C6 on C5 equatorial; C16 on C17 axial; C20 on C19 axial; C4 on C5 axial; N8 on C7 equatorial; N18 on C17 equatorial	0.084

C1C[C@H]2C[C@H]3C[C@@H](NCc4nnns4)CC[C@H]3N[C@@H]2C1

conformer	shape	energy above the lowest (eV)
1	C6-C7-N8-C9 -70°; C7-N8-C9-C10 -81°; N8-C9-C10-N11 157°	0.000
2	C6-C7-N8-C9 -171°; C7-N8-C9-C10 -174°; N8-C9-C10-N11 -156°	0.021
3	C6-C7-N8-C9 -176°; C7-N8-C9-C10 60°; N8-C9-C10-N11 43°	0.047
4	C6-C7-N8-C9 -175°; C7-N8-C9-C10 62°; N8-C9-C10-N11 35°	0.051
5	C6-C7-N8-C9 -74°; C7-N8-C9-C10 -54°; N8-C9-C10-N11 115°	0.071

CP(C)NC(=S)Nc1ccc([N+](=O)[O-])cc1

conformer	shape	energy above the lowest (eV)
1	C1-P2-N4-C5 -126°; P2-N4-C5-S6 179°; N4-C5-N7-C8 179°; C5-N7-C8-C9 1°; C10-C11-N12-O13 -1°	0.000
2	C1-P2-N4-C5 176°; P2-N4-C5-S6 5°; N4-C5-N7-C8 12°; C5-N7-C8-C9 -149°; C10-C11-N12-O13 -2°	0.084

COO[C@H]1CCC[C@H](Br)C1

conformer	shape	energy above the lowest (eV)
1	C1-O2-O3-C4 -109°; O2-O3-C4-C5 172°; O3 on C4 equatorial; Br9 on C8 axial	0.000
2	C1-O2-O3-C4 133°; O2-O3-C4-C5 -64°; O3 on C4 equatorial; Br9 on C8 axial	0.027
3	C1-O2-O3-C4 140°; O2-O3-C4-C5 168°	0.219
4	C1-O2-O3-C4 -123°; O2-O3-C4-C5 171°	0.231
5	C1-O2-O3-C4 -143°; O2-O3-C4-C5 -66°	0.258

COO[C@H]1CCC[C@@H](Br)C1

conformer	shape	energy above the lowest (eV)
1	C1-O2-O3-C4 131°; O2-O3-C4-C5 169°; O3 on C4 equatorial; Br9 on C8 equatorial	0.000
2	C1-O2-O3-C4 -131°; O2-O3-C4-C5 69°; O3 on C4 equatorial; Br9 on C8 equatorial	0.010
3	C1-O2-O3-C4 -127°; O2-O3-C4-C5 172°; O3 on C4 equatorial; Br9 on C8 equatorial	0.011
4	C1-O2-O3-C4 -133°; O2-O3-C4-C5 -62°; O3 on C4 equatorial; Br9 on C8 equatorial	0.032
5	C1-O2-O3-C4 133°; O2-O3-C4-C5 -65°; O3 on C4 equatorial; Br9 on C8 equatorial	0.039